## Bond dissociation enthalpies of C#Cc1ccc2ccc(CN)cc2n1 (computed, gas phase, 298.15 K, ±0.03 eV)

| bond | radicals formed | bond dissociation enthalpy (eV) |
| --- | --- | --- |
| C-H | [C]#Cc1ccc2ccc(CN)cc2n1 + hydrogen atom, [H] | 5.734 |
| C-C | [C]#C + NCc1ccc2cc[c]nc2c1 | 5.730 |
| C-H | C#Cc1ccc2ccc(CN)[c]c2n1 + hydrogen atom, [H] | 4.990 |
| C-H | C#Cc1[c]cc2ccc(CN)cc2n1 + hydrogen atom, [H] | 4.943 |
| C-H | C#Cc1ccc2c[c]c(CN)cc2n1 + hydrogen atom, [H] | 4.903 |
| C-H | C#Cc1ccc2[c]cc(CN)cc2n1 + hydrogen atom, [H] | 4.888 |
| C-H | C#Cc1c[c]c2ccc(CN)cc2n1 + hydrogen atom, [H] | 4.883 |
| N-H | C#Cc1ccc2ccc(C[NH])cc2n1 + hydrogen atom, [H] | 4.352 |
| C-C | C#Cc1ccc2cc[c]cc2n1 + [CH2]N | 4.164 |
| C-H | C#Cc1ccc2ccc([CH]N)cc2n1 + hydrogen atom, [H] | 3.391 |
| C-N | C#Cc1ccc2ccc([CH2])cc2n1 + amino radical, [NH2] | 3.160 |